# Proton affinities, calculated (gas phase, 298.15 K, ±0.02 eV)

## O=CCC=Cc1cccc(Cc2ccccc2)c1

ion formed: atom, proton affinity (eV)
[OH+]=CCC=Cc1cccc(Cc2ccccc2)c1: O, 8.959

## COC(N)C(=O)NCC(C)C

COC(N)C(=[OH+])NCC(C)C: O, 9.736
COC([NH3+])C(=O)NCC(C)C: N, 9.616

## N#CC(O)Cc1ccc(F)cc1

[NH+]#CC(O)Cc1ccc(F)cc1: N, 8.152
N#CC([OH2+])Cc1ccc(F)cc1: O, 7.699

## CCC(C)(C)C(=O)O

CCC(C)(C)C(O)=[OH+]: O, 8.499

## CNC1COCC2CSCCCC21C(C)=O

C[NH2+]C1COCC2CSCCCC21C(C)=O: N, 10.056
CNC1COCC2C[SH+]CCCC21C(C)=O: S, 8.944

## Cc1ccc(C(O)(O)CC(N)=O)cc1

Cc1ccc(C(O)(O)CC(N)=[OH+])cc1: O, 9.513

## C#Cc1cc(C(C)C)no1

C#Cc1cc(C(C)C)[nH+]o1: N, 9.143

## CC(=O)NCCN=[N+]=[N-]

CC(=[OH+])NCCN=[N+]=[N-]: O, 9.419